**Reaction energies, computed (gas phase, 298.15 K, machine-learned potential, ±3 kJ/mol)**

reaction: type, ΔH (kJ/mol)
COC(=O)NC(=O)O + CN (methylamine) → CNC(=O)NC(=O)OC + O (water): condensation of the acid with methylamine, -37
COC(=O)NC(=O)O + O (water) → CO (methanol) + O=C(O)NC(=O)O: hydrolysis of the C(=O)-O bond, 22
COC(=O)NC(=O)O + CO (methanol) → COC(=O)NC(=O)OC + O (water): esterification with methanol, 1
COC(=O)NC(=O)O + O (water) → COC(=O)O + NC(=O)O: hydrolysis of the C(=O)-N bond, 7
CCCCON=O + ClCl (chlorine) → O=NOCCCCCl + Cl (hydrogen chloride): chlorination of a saturated carbon, -121
CCCCON=O + ClCl (chlorine) → CC(Cl)CCON=O + Cl (hydrogen chloride): chlorination of a saturated carbon, -133
CCCCON=O + O (water) → CCCCO (1-butanol) + O=NO: hydrolysis of the nitrite, 26
CCCCON=O + C (methane) → CCCC (butane) + CON=O (methyl nitrite): exchange of groups with methane, 25
C=C(C)CCO[N+](=O)[O-] + Cl (hydrogen chloride) → CC(C)(Cl)CCO[N+](=O)[O-]: addition of hydrogen chloride to the C=C bond, -72
C=C(C)CCO[N+](=O)[O-] + Cl (hydrogen chloride) → CC(CCl)CCO[N+](=O)[O-]: addition of hydrogen chloride to the C=C bond, -56
C=C(C)CCO[N+](=O)[O-] + BrBr (bromine) → CC(Br)(CBr)CCO[N+](=O)[O-]: addition of bromine to the C=C bond, -124
C=C(C)CCO[N+](=O)[O-] + O (water) → CC(CO)CCO[N+](=O)[O-]: addition of water to the C=C bond, -28
FC1CCCO1 + ClCl (chlorine) → FC1OCCC1Cl + Cl (hydrogen chloride): chlorination of a saturated carbon, -121
FC1CCCO1 + ClCl (chlorine) → FC1CCC(Cl)O1 + Cl (hydrogen chloride): chlorination of a saturated carbon, -138
O=CCNC(=O)CC=O + CN (methylamine) → CN=CCC(=O)NCC=O + O (water): imine formation with methylamine, -23
O=CCNC(=O)CC=O + [H][H] (hydrogen) → O=CCNC(=O)CCO: hydrogenation of the C=O bond, -86
O=CCNC(=O)CC=O + CN (methylamine) → CN=CCNC(=O)CC=O + O (water): imine formation with methylamine, -26
O=CCNC(=O)CC=O + O (water) → NCC=O + O=CCC(=O)O: hydrolysis of the C(=O)-N bond, 32
CSc1cc(CO)no1 + O[N+](=O)[O-] (nitric acid) → CSc1onc(CO)c1[N+](=O)[O-] + O (water): nitration of the aromatic ring with nitric acid, -121
CSc1cc(CO)no1 + ClCl (chlorine) → CSc1cc(C(O)Cl)no1 + Cl (hydrogen chloride): chlorination of a saturated carbon, -133
CSc1cc(CO)no1 + ClCl (chlorine) → OCc1cc(SCCl)on1 + Cl (hydrogen chloride): chlorination of a saturated carbon, -107
CSc1cc(CO)no1 + OO (hydrogen peroxide) → CS(=O)c1cc(CO)no1 + O (water): oxidation of the sulfur atom with hydrogen peroxide, -193
O=C1CCC(F)CC1F + [H][H] (hydrogen) → OC1CCC(F)CC1F: hydrogenation of the C=O bond, -84
O=C1CCC(F)CC1F + ClCl (chlorine) → O=C1CCC(F)(Cl)CC1F + Cl (hydrogen chloride): chlorination of a saturated carbon, -130
O=C1CCC(F)CC1F + C#N (hydrogen cyanide) → N#CC1(O)CCC(F)CC1F: addition of hydrogen cyanide to the carbonyl group, -68
O=C1CCC(F)CC1F + O (water) → OC1(O)CCC(F)CC1F: hydration of the carbonyl group, -46
CCC=CC(=O)N=[N+]=[N-] + O (water) → CCC(O)CC(=O)N=[N+]=[N-]: addition of water to the C=C bond, -45
CCC=CC(=O)N=[N+]=[N-] → CCC=CN=C=O + N#N (nitrogen): rearrangement of the acyl azide to the isocyanate, -228
CCC=CC(=O)N=[N+]=[N-] + Br (hydrogen bromide) → CCCC(Br)C(=O)N=[N+]=[N-]: addition of hydrogen bromide to the C=C bond, -49
CCC=CC(=O)N=[N+]=[N-] + Cl (hydrogen chloride) → CCC(Cl)CC(=O)N=[N+]=[N-]: addition of hydrogen chloride to the C=C bond, -56